Relaxed molecules, computed positions (Å). Atoms in the order of the SMILES, hydrogens last

**C=C(C)CN(C=O)CN**

atom x y z
C1 1.515 1.874 -0.214
C2 0.302 1.326 -0.298
C3 -0.445 1.183 -1.589
C4 -0.396 0.805 0.934
N5 -0.590 -0.632 0.902
C6 -1.788 -1.179 0.590
O7 -1.971 -2.365 0.386
C8 0.577 -1.515 0.959
N9 1.096 -1.975 -0.304
H10 2.024 2.254 -1.090
H11 2.024 1.965 0.736
H12 -0.703 0.140 -1.778
H13 0.142 1.551 -2.427
H14 -1.382 1.742 -1.552
H15 0.175 1.070 1.825
H16 -1.383 1.266 1.021
H17 -2.600 -0.437 0.544
H18 1.357 -0.972 1.489
H19 0.289 -2.385 1.544
H20 1.365 -1.198 -0.892
H21 0.392 -2.517 -0.785

Double bonds: C1=C2, C6=O7

**CC(=O)Cc1ccc(C)[nH]1**

atom x y z
C1 -1.069 -2.875 -0.611
C2 -1.199 -1.508 -1.220
O3 -2.259 -0.921 -1.286
C4 0.077 -0.831 -1.685
C5 0.578 0.036 -0.575
C6 1.785 0.080 0.077
C7 1.695 1.100 1.069
C8 0.435 1.642 0.997
C9 -0.214 2.721 1.791
N10 -0.231 0.989 -0.009
H11 -0.302 -2.855 0.163
H12 -0.740 -3.582 -1.374
H13 -2.019 -3.195 -0.196
H14 -0.159 -0.241 -2.571
H15 0.846 -1.559 -1.936
H16 2.638 -0.540 -0.144
H17 2.464 1.403 1.757
H18 -1.096 2.356 2.319
H19 -0.521 3.555 1.160
H20 0.486 3.100 2.532
H21 -1.195 1.123 -0.261

Double bond: C2=O3
Aromatic bonds: C5:C6, C5:N10, C6:C7, C7:C8, C8:N10